# Computed proton affinities of Nc1cc(C(F)(F)F)on1 (gas phase, 298.15 K, ±0.5 kcal/mol)

ion formed: atom, proton affinity (kcal/mol)
Nc1cc(C(F)(F)F)o[nH+]1: N, 204.0
[NH3+]c1cc(C(F)(F)F)on1: N, 189.6